# Bond dissociation enthalpies, calculated (isolated molecules, 298.15 K, ±2 kJ/mol)

## O=C(CF)CC(F)(F)F

bond: radicals formed | bond dissociation enthalpy (kJ/mol)
C-C: O=[C]CC(F)(F)F + [CH2]F | 348.1
C-F: [CH2]C(=O)CC(F)(F)F + [F] | 431.4
C-C: O=[C]CF + [CH2]C(F)(F)F | 352.2
C-C: [CH2]C(=O)CF + F[C](F)F | 377.9
C-F: O=C(CF)C[C](F)F + [F] | 528.4
C-H: O=C([CH]F)CC(F)(F)F + [H] | 378.8
C-H: O=C([CH]C(F)(F)F)CF + [H] | 409.1

## OCc1nc(Br)c[nH]1

C-O: [OH] + [CH2]c1nc(Br)c[nH]1 | 342.0
C-C: [CH2]O + Brc1c[nH][c]n1 | 448.2
C-Br: OCc1n[c]c[nH]1 + [Br] | 357.1
O-H: [O]Cc1nc(Br)c[nH]1 + [H] | 439.7
C-H: O[CH]c1nc(Br)c[nH]1 + [H] | 353.2
C-H: OCc1nc(Br)[c][nH]1 + [H] | 510.7
N-H: OCC1=NC(Br)=C[N]1 + [H] | 381.4

## C=CN1CCCC1CCCc1ccc([Si](C)(C)C)cc1OCC

C-N: [CH]=C + CCOc1cc([Si](C)(C)C)ccc1CCCC1CCC[N]1 | 402.9
C-C: C=CN1[CH]CCC1 + [CH2]CCc1ccc([Si](C)(C)C)cc1OCC | 337.2
C-C: [CH2]C1CCCN1C=C + [CH2]Cc1ccc([Si](C)(C)C)cc1OCC | 380.9
C-C: [CH2]CC1CCCN1C=C + [CH2]c1ccc([Si](C)(C)C)cc1OCC | 323.2
C-C: [CH2]CCC1CCCN1C=C + CCOc1[c]ccc([Si](C)(C)C)c1 | 434.3
C-Si: C=CN1CCCC1CCCc1cc[c]cc1OCC + C[Si](C)C | 432.2
C-Si: C=CN1CCCC1CCCc1ccc([Si](C)C)cc1OCC + [CH3] | 381.7
C-O: C=CN1CCCC1CCCc1[c]cc([Si](C)(C)C)cc1 + CC[O] | 426.8
C-O: C=CN1CCCC1CCCc1ccc([Si](C)(C)C)cc1[O] + [CH2]C | 272.7
C-C: [CH2]Oc1cc([Si](C)(C)C)ccc1CCCC1CCCN1C=C + [CH3] | 374.6
C-H: [CH]=CN1CCCC1CCCc1ccc([Si](C)(C)C)cc1OCC + [H] | 472.8
C-H: C=[C]N1CCCC1CCCc1ccc([Si](C)(C)C)cc1OCC + [H] | 446.7
C-H: C=CN1[CH]CCC1CCCc1ccc([Si](C)(C)C)cc1OCC + [H] | 376.5
C-H: C=CN1C[CH]CC1CCCc1ccc([Si](C)(C)C)cc1OCC + [H] | 409.9
C-H: C=CN1CC[CH]C1CCCc1ccc([Si](C)(C)C)cc1OCC + [H] | 410.5
C-H: C=CN1CCC[C]1CCCc1ccc([Si](C)(C)C)cc1OCC + [H] | 371.5
C-H: C=CN1CCCC1[CH]CCc1ccc([Si](C)(C)C)cc1OCC + [H] | 415.6
C-H: C=CN1CCCC1C[CH]Cc1ccc([Si](C)(C)C)cc1OCC + [H] | 406.0
C-H: C=CN1CCCC1CC[CH]c1ccc([Si](C)(C)C)cc1OCC + [H] | 375.9
C-H: C=CN1CCCC1CCCc1[c]cc([Si](C)(C)C)cc1OCC + [H] | 466.8
C-H: C=CN1CCCC1CCCc1c[c]c([Si](C)(C)C)cc1OCC + [H] | 466.6
C-H: [CH2][Si](C)(C)c1ccc(CCCC2CCCN2C=C)c(OCC)c1 + [H] | 423.2
C-H: C=CN1CCCC1CCCc1ccc([Si](C)(C)C)[c]c1OCC + [H] | 459.9
C-H: C=CN1CCCC1CCCc1ccc([Si](C)(C)C)cc1O[CH]C + [H] | 401.7
C-H: [CH2]COc1cc([Si](C)(C)C)ccc1CCCC1CCCN1C=C + [H] | 429.5